## Computed tautomers (gas phase, 298.15 K, machine-learned potential, ±1 kcal/mol)

tautomer A: tautomer B | ΔH (A to B) (kcal/mol) | ΔG (A to B) (kcal/mol) | B at equilibrium (%)
- C#CC(O)=C(C)C1(N(C)c2nnsc2C(C)=O)NCCC1=[N+]([O-])O: C#CC(=O)C(C)C1(N(C)c2nnsc2C(C)=O)NCCC1[N+](=O)[O-] | -15.0 | -15.3 | >99
- C#CC(O)=C(C)C1(N(C)c2nnsc2C(C)=O)NCCC1[N+](=O)[O-]: C#CC(=O)C(C)C1(N(C)c2nnsc2C(C)=O)NCCC1[N+](=O)[O-] | -6.4 | -7.5 | >99
- C#CC(=O)C(C)C1(N(C)c2nnsc2C(=C)O)NCCC1=[N+]([O-])O: C#CC(=O)C(C)C1(N(C)c2nnsc2C(C)=O)NCCC1[N+](=O)[O-] | -15.6 | -15.9 | >99
- C#CC(=O)C(C)C1(N(C)c2nnsc2C(C)=O)NCCC1=[N+]([O-])O: C#CC(=O)C(C)C1(N(C)c2nnsc2C(C)=O)NCCC1[N+](=O)[O-] | -7.9 | -7.3 | >99